Calculated geometry (gas phase, Å, at the energy minimum)

32
C15H15NO
N -1.21 -0.80 -2.77
H -0.08 0.64 5.26
H 0.57 0.22 -2.87
C 2.66 3.44 1.46
C -0.37 -0.43 1.54
C -1.07 -1.13 2.56
C 1.14 1.37 0.87
H -3.02 0.16 -3.19
H -1.09 -1.66 -0.06
C -0.15 0.35 4.23
C 0.21 -0.14 -0.80
H -1.50 -1.29 4.64
C 0.13 -0.57 -2.25
H 3.28 4.27 1.69
C 1.97 2.49 1.19
C 0.53 1.05 3.27
H 1.97 -1.69 -2.20
H 0.52 -2.64 -1.85
H -1.68 -1.98 2.28
C 1.02 0.96 -0.44
C -0.96 -0.75 3.87
H -1.57 1.11 -3.52
O 0.91 -2.21 -3.85
H 1.55 1.50 -1.21
C -2.03 0.41 -2.82
H -2.13 0.91 -1.85
C 0.93 -1.84 -2.49
H 1.15 1.89 3.53
H 0.01 -2.01 -4.14
C -0.47 -0.82 0.19
H -1.68 -1.49 -2.20
C 0.44 0.67 1.90

Structure: C#Cc1cc([C@@H](CO)NC)cc2ccccc12

28
C14H10F3N
H -0.63 -0.37 4.82
H -1.08 -1.60 2.09
C 0.22 0.61 1.35
H 0.38 0.34 -3.23
H -0.98 -4.10 -0.63
C -0.13 0.17 2.67
C -0.68 -1.41 0.09
H -0.73 -1.87 -3.27
C 0.08 -0.15 -2.32
C 1.91 3.74 0.09
F 3.05 3.70 0.79
H -1.65 -3.72 -2.22
H -2.57 -3.36 -0.77
C -1.56 -3.37 -1.19
H -1.72 -2.81 1.12
C -0.40 -0.11 3.81
C 1.23 2.41 0.07
H 1.04 2.37 2.23
C -0.05 -0.12 0.14
C 0.33 0.49 -1.09
N -1.01 -2.12 1.23
F 2.21 4.18 -1.13
H 1.25 2.19 -2.04
C 0.85 1.84 1.30
C -0.54 -1.37 -2.33
C 0.97 1.75 -1.09
F 1.14 4.68 0.67
C -0.92 -2.01 -1.14

Structure: C#Cc1cc(C(F)(F)F)cc2ccc(C)c(N)c12

32
C11H10F4N4O3
O -2.18 -0.26 -2.01
C 0.14 0.27 -0.61
C 0.60 2.06 0.94
H 1.59 5.56 1.60
N -1.06 0.08 -3.97
H -1.93 0.19 -4.46
N -1.65 -1.51 2.89
F 1.53 -1.86 -3.52
C -0.29 -1.07 2.90
C 1.31 4.56 1.40
C -0.06 -0.12 1.75
N 0.08 -0.24 -1.95
H -0.20 0.36 -4.40
H 0.35 -1.95 2.83
H 0.40 1.54 3.01
C 0.31 1.19 1.99
O -1.85 -2.40 3.99
H -0.77 -2.11 -0.75
C 0.51 1.58 -0.37
C 0.98 3.41 1.19
H -2.24 -3.17 3.57
H 0.74 2.23 -1.20
C -0.16 -0.61 0.44
F 0.03 -0.45 4.10
O 1.19 0.20 -2.73
N -0.50 -1.93 0.20
C 2.07 -0.84 -2.87
F 2.53 -1.28 -1.71
F 3.08 -0.36 -3.58
H -2.25 -0.71 3.09
H -1.17 -2.28 0.86
C -1.15 -0.11 -2.63

Structure: C#Cc1cc([C@@H](F)NO)c(N)c(N(OC(F)(F)F)C(N)=O)c1

34
C12H13FN5OPS
C 2.26 -3.02 -1.49
H 1.46 -3.15 0.48
C 2.64 -1.55 -4.27
C 1.01 -2.93 -2.33
H -3.74 0.64 2.13
O 3.29 -3.47 -1.95
H 0.94 -3.82 -2.96
N -1.21 2.73 2.53
N 1.89 1.84 -1.06
H 3.15 -2.58 0.40
F -2.12 2.00 -0.49
N -1.97 2.90 3.62
C -1.85 1.80 1.82
N 0.03 1.71 0.35
H -5.50 2.18 6.40
C 2.17 -2.53 -0.07
H 2.69 -2.42 -4.92
C -3.03 1.37 2.46
C -3.07 2.11 3.63
H 1.78 -1.51 -0.04
C 0.76 1.25 -0.72
H 3.45 -1.62 -3.54
H 2.77 -0.66 -4.89
P 0.98 -1.50 -3.51
C -4.01 2.13 4.69
H -1.69 3.56 4.32
C -4.80 2.16 5.61
C 1.22 -0.14 -2.33
H 0.11 -2.85 -1.73
S 2.52 0.97 -2.31
H 0.33 2.58 0.75
C -1.33 1.37 0.49
H -1.47 0.31 0.32
N 0.33 0.15 -1.40

Structure: C#Cc1cc([C@@H](F)Nc2nsc([P@@](C)CC(C)=O)n2)n[nH]1

34
C12H13FN5OPS
H 1.56 -3.50 0.89
C 1.33 -3.50 3.08
H -0.50 4.29 -2.53
N -2.61 1.60 0.84
N 0.52 -2.74 3.86
F -1.46 -2.25 0.17
H 1.40 4.15 -0.57
H 0.27 3.54 -3.94
P -1.63 2.26 -3.22
H -0.03 0.40 -3.23
C 0.11 -2.11 1.89
S -2.97 2.57 -0.44
O 1.74 1.96 -2.54
C 0.97 3.15 -0.63
H -1.64 -0.29 2.18
H -0.49 0.93 -4.86
H -1.61 -0.04 -3.91
N -1.21 -0.22 1.27
C 2.22 -4.46 3.64
C 0.93 2.74 -2.08
N -0.23 -1.89 3.15
C -0.85 0.74 -3.86
C 2.98 -5.27 4.11
C -1.91 1.74 -1.49
C -0.14 3.35 -2.95
H 3.65 -5.98 4.52
N -1.31 0.74 -0.88
H 0.45 -2.76 4.86
C -0.56 -1.37 0.78
H -0.04 3.21 -0.21
H 1.58 2.46 -0.06
C -1.74 0.71 0.42
H 0.14 -1.09 -0.01
C 1.09 -3.11 1.78

Structure: C#Cc1cc([C@@H](F)Nc2nsc([P@](C)CC(C)=O)n2)n[nH]1

17
C7H5N3O2
H 1.05 -1.11 2.89
C -3.31 2.57 -0.94
N -0.50 0.15 2.01
C -0.49 0.44 -0.70
N 2.44 -1.76 -0.47
O 1.41 -0.81 -2.25
H 3.11 -2.20 -1.08
N -1.43 0.91 1.45
H 2.48 -1.90 0.52
C -1.43 1.06 0.12
H -0.50 0.57 -1.77
C -2.46 1.88 -0.43
C 0.49 -0.35 -0.13
H -4.06 3.18 -1.38
O 1.31 -1.19 1.96
C 1.49 -1.00 -1.05
C 0.41 -0.45 1.27

Structure: C#Cc1cc(C(N)=O)c(O)nn1